**Bond dissociation enthalpies (computed, isolated molecules, 298.15 K, some bonds left out, from a machine-learned potential, ±0.6 kcal/mol)**

O=C1OC(Br)CC1Cc1ccccc1

{"bond": "C-Br", "radicals_formed": "O=C1O[CH]CC1Cc1ccccc1 + [Br] (bromine atom)", "bond_dissociation_enthalpy_kcal_per_mol": 69.2}
{"bond": "C-C", "radicals_formed": "O=C1[CH]CC(Br)O1 + [CH2]c1ccccc1 (benzyl radical)", "bond_dissociation_enthalpy_kcal_per_mol": 74.6}
{"bond": "C-C", "radicals_formed": "[CH2]C1CC(Br)OC1=O + [c]1ccccc1 (phenyl radical)", "bond_dissociation_enthalpy_kcal_per_mol": 104.4}
{"bond": "C-H", "radicals_formed": "O=C1O[C](Br)CC1Cc1ccccc1 + [H] (hydrogen atom)", "bond_dissociation_enthalpy_kcal_per_mol": 98.5}
{"bond": "C-H", "radicals_formed": "O=C1OC(Br)[CH]C1Cc1ccccc1 + [H] (hydrogen atom)", "bond_dissociation_enthalpy_kcal_per_mol": 97.7}
{"bond": "C-H", "radicals_formed": "O=C1OC(Br)C[C]1Cc1ccccc1 + [H] (hydrogen atom)", "bond_dissociation_enthalpy_kcal_per_mol": 91.9}
{"bond": "C-H", "radicals_formed": "O=C1OC(Br)CC1[CH]c1ccccc1 + [H] (hydrogen atom)", "bond_dissociation_enthalpy_kcal_per_mol": 91.0}
{"bond": "C-H", "radicals_formed": "O=C1OC(Br)CC1Cc1[c]cccc1 + [H] (hydrogen atom)", "bond_dissociation_enthalpy_kcal_per_mol": 112.3}
{"bond": "C-H", "radicals_formed": "O=C1OC(Br)CC1Cc1c[c]ccc1 + [H] (hydrogen atom)", "bond_dissociation_enthalpy_kcal_per_mol": 112.6}
{"bond": "C-H", "radicals_formed": "O=C1OC(Br)CC1Cc1cc[c]cc1 + [H] (hydrogen atom)", "bond_dissociation_enthalpy_kcal_per_mol": 113.0}

CSc1cccc2ccc(N(C)C)cc12

{"bond": "C-S", "radicals_formed": "[CH3] (methyl radical) + CN(C)c1ccc2cccc([S])c2c1", "bond_dissociation_enthalpy_kcal_per_mol": 63.8}
{"bond": "C-S", "radicals_formed": "C[S] + CN(C)c1ccc2ccc[c]c2c1", "bond_dissociation_enthalpy_kcal_per_mol": 86.6}
{"bond": "C-N", "radicals_formed": "CSc1cccc2cc[c]cc12 + C[N]C", "bond_dissociation_enthalpy_kcal_per_mol": 95.6}
{"bond": "C-N", "radicals_formed": "C[N]c1ccc2cccc(SC)c2c1 + [CH3] (methyl radical)", "bond_dissociation_enthalpy_kcal_per_mol": 69.2}
{"bond": "C-H", "radicals_formed": "[CH2]Sc1cccc2ccc(N(C)C)cc12 + [H] (hydrogen atom)", "bond_dissociation_enthalpy_kcal_per_mol": 94.1}
{"bond": "C-H", "radicals_formed": "CSc1[c]ccc2ccc(N(C)C)cc12 + [H] (hydrogen atom)", "bond_dissociation_enthalpy_kcal_per_mol": 113.1}
{"bond": "C-H", "radicals_formed": "CSc1c[c]cc2ccc(N(C)C)cc12 + [H] (hydrogen atom)", "bond_dissociation_enthalpy_kcal_per_mol": 112.8}
{"bond": "C-H", "radicals_formed": "CSc1cc[c]c2ccc(N(C)C)cc12 + [H] (hydrogen atom)", "bond_dissociation_enthalpy_kcal_per_mol": 113.0}
{"bond": "C-H", "radicals_formed": "CSc1cccc2[c]cc(N(C)C)cc12 + [H] (hydrogen atom)", "bond_dissociation_enthalpy_kcal_per_mol": 112.7}
{"bond": "C-H", "radicals_formed": "CSc1cccc2c[c]c(N(C)C)cc12 + [H] (hydrogen atom)", "bond_dissociation_enthalpy_kcal_per_mol": 111.1}
{"bond": "C-H", "radicals_formed": "[CH2]N(C)c1ccc2cccc(SC)c2c1 + [H] (hydrogen atom)", "bond_dissociation_enthalpy_kcal_per_mol": 90.1}
{"bond": "C-H", "radicals_formed": "CSc1cccc2ccc(N(C)C)[c]c12 + [H] (hydrogen atom)", "bond_dissociation_enthalpy_kcal_per_mol": 112.1}

COC(=O)Cc1ccccc1

{"bond": "C-O", "radicals_formed": "[CH3] (methyl radical) + [O]C(=O)Cc1ccccc1", "bond_dissociation_enthalpy_kcal_per_mol": 87.4}
{"bond": "C-O", "radicals_formed": "C[O] (methoxy radical) + O=[C]Cc1ccccc1", "bond_dissociation_enthalpy_kcal_per_mol": 100.1}
{"bond": "C-C", "radicals_formed": "CO[C]=O + [CH2]c1ccccc1 (benzyl radical)", "bond_dissociation_enthalpy_kcal_per_mol": 80.7}
{"bond": "C-C", "radicals_formed": "[CH2]C(=O)OC + [c]1ccccc1 (phenyl radical)", "bond_dissociation_enthalpy_kcal_per_mol": 98.2}
{"bond": "C-H", "radicals_formed": "[CH2]OC(=O)Cc1ccccc1 + [H] (hydrogen atom)", "bond_dissociation_enthalpy_kcal_per_mol": 99.5}
{"bond": "C-H", "radicals_formed": "COC(=O)[CH]c1ccccc1 + [H] (hydrogen atom)", "bond_dissociation_enthalpy_kcal_per_mol": 84.2}
{"bond": "C-H", "radicals_formed": "COC(=O)Cc1[c]cccc1 + [H] (hydrogen atom)", "bond_dissociation_enthalpy_kcal_per_mol": 113.0}
{"bond": "C-H", "radicals_formed": "COC(=O)Cc1c[c]ccc1 + [H] (hydrogen atom)", "bond_dissociation_enthalpy_kcal_per_mol": 112.7}
{"bond": "C-H", "radicals_formed": "COC(=O)Cc1cc[c]cc1 + [H] (hydrogen atom)", "bond_dissociation_enthalpy_kcal_per_mol": 112.9}

CSN1CCC(S)C1

{"bond": "C-S", "radicals_formed": "[CH3] (methyl radical) + [S]N1CCC(S)C1", "bond_dissociation_enthalpy_kcal_per_mol": 55.5}
{"bond": "N-S", "radicals_formed": "C[S] + SC1CC[N]C1", "bond_dissociation_enthalpy_kcal_per_mol": 58.0}
{"bond": "C-S", "radicals_formed": "CSN1C[CH]CC1 + [SH] (sulfanyl radical)", "bond_dissociation_enthalpy_kcal_per_mol": 71.4}
{"bond": "C-H", "radicals_formed": "[CH2]SN1CCC(S)C1 + [H] (hydrogen atom)", "bond_dissociation_enthalpy_kcal_per_mol": 94.2}
{"bond": "C-H", "radicals_formed": "CSN1[CH]CC(S)C1 + [H] (hydrogen atom)", "bond_dissociation_enthalpy_kcal_per_mol": 90.1}
{"bond": "C-H", "radicals_formed": "CSN1C[CH]C(S)C1 + [H] (hydrogen atom)", "bond_dissociation_enthalpy_kcal_per_mol": 96.0}
{"bond": "C-H", "radicals_formed": "CSN1CC[C](S)C1 + [H] (hydrogen atom)", "bond_dissociation_enthalpy_kcal_per_mol": 92.1}
{"bond": "S-H", "radicals_formed": "CSN1CCC([S])C1 + [H] (hydrogen atom)", "bond_dissociation_enthalpy_kcal_per_mol": 86.7}
{"bond": "C-H", "radicals_formed": "CSN1[CH]C(S)CC1 + [H] (hydrogen atom)", "bond_dissociation_enthalpy_kcal_per_mol": 87.4}

Cc1ccc(C(CCc2ccccc2)N=O)cc1

{"bond": "C-C", "radicals_formed": "[CH3] (methyl radical) + O=NC(CCc1ccccc1)c1cc[c]cc1", "bond_dissociation_enthalpy_kcal_per_mol": 103.5}
{"bond": "C-C", "radicals_formed": "Cc1cc[c]cc1 + O=N[CH]CCc1ccccc1", "bond_dissociation_enthalpy_kcal_per_mol": 73.8}
{"bond": "C-C", "radicals_formed": "Cc1ccc([CH]N=O)cc1 + [CH2]Cc1ccccc1", "bond_dissociation_enthalpy_kcal_per_mol": 58.4}
{"bond": "C-C", "radicals_formed": "[CH2]CC(N=O)c1ccc(C)cc1 + [c]1ccccc1 (phenyl radical)", "bond_dissociation_enthalpy_kcal_per_mol": 103.9}
{"bond": "C-N", "radicals_formed": "Cc1ccc([CH]CCc2ccccc2)cc1 + [N]=O", "bond_dissociation_enthalpy_kcal_per_mol": 28.4}
{"bond": "C-H", "radicals_formed": "[CH2]c1ccc(C(CCc2ccccc2)N=O)cc1 + [H] (hydrogen atom)", "bond_dissociation_enthalpy_kcal_per_mol": 89.3}
{"bond": "C-H", "radicals_formed": "Cc1[c]cc(C(CCc2ccccc2)N=O)cc1 + [H] (hydrogen atom)", "bond_dissociation_enthalpy_kcal_per_mol": 112.4}
{"bond": "C-H", "radicals_formed": "Cc1c[c]c(C(CCc2ccccc2)N=O)cc1 + [H] (hydrogen atom)", "bond_dissociation_enthalpy_kcal_per_mol": 112.4}
{"bond": "C-H", "radicals_formed": "Cc1ccc([C](CCc2ccccc2)N=O)cc1 + [H] (hydrogen atom)", "bond_dissociation_enthalpy_kcal_per_mol": 64.7}
{"bond": "C-H", "radicals_formed": "Cc1ccc(C(C[CH]c2ccccc2)N=O)cc1 + [H] (hydrogen atom)", "bond_dissociation_enthalpy_kcal_per_mol": 89.0}
{"bond": "C-H", "radicals_formed": "Cc1ccc(C(CCc2[c]cccc2)N=O)cc1 + [H] (hydrogen atom)", "bond_dissociation_enthalpy_kcal_per_mol": 112.2}
{"bond": "C-H", "radicals_formed": "Cc1ccc(C(CCc2c[c]ccc2)N=O)cc1 + [H] (hydrogen atom)", "bond_dissociation_enthalpy_kcal_per_mol": 112.4}
{"bond": "C-H", "radicals_formed": "Cc1ccc(C(CCc2cc[c]cc2)N=O)cc1 + [H] (hydrogen atom)", "bond_dissociation_enthalpy_kcal_per_mol": 112.9}

CC(=O)Nc1cccc(C(=O)NCN(C)C)c1

{"bond": "C-C", "radicals_formed": "[CH3] (methyl radical) + CN(C)CNC(=O)c1cccc(N[C]=O)c1", "bond_dissociation_enthalpy_kcal_per_mol": 88.5}
{"bond": "C-N", "radicals_formed": "C[C]=O (acetyl radical) + CN(C)CNC(=O)c1cccc([NH])c1", "bond_dissociation_enthalpy_kcal_per_mol": 83.9}
{"bond": "C-N", "radicals_formed": "CC([NH])=O + CN(C)CNC(=O)c1c[c]ccc1", "bond_dissociation_enthalpy_kcal_per_mol": 110.7}
{"bond": "C-C", "radicals_formed": "CC(=O)Nc1c[c]ccc1 + CN(C)CN[C]=O", "bond_dissociation_enthalpy_kcal_per_mol": 101.5}
{"bond": "C-N", "radicals_formed": "CC(=O)Nc1cccc([C]=O)c1 + CN(C)C[NH]", "bond_dissociation_enthalpy_kcal_per_mol": 97.5}
{"bond": "C-N", "radicals_formed": "CC(=O)Nc1cccc(C([NH])=O)c1 + [CH2]N(C)C", "bond_dissociation_enthalpy_kcal_per_mol": 89.5}
{"bond": "C-N", "radicals_formed": "[CH2]NC(=O)c1cccc(NC(C)=O)c1 + C[N]C", "bond_dissociation_enthalpy_kcal_per_mol": 75.3}
{"bond": "C-N", "radicals_formed": "C[N]CNC(=O)c1cccc(NC(C)=O)c1 + [CH3] (methyl radical)", "bond_dissociation_enthalpy_kcal_per_mol": 79.8}
{"bond": "C-H", "radicals_formed": "[CH2]C(=O)Nc1cccc(C(=O)NCN(C)C)c1 + [H] (hydrogen atom)", "bond_dissociation_enthalpy_kcal_per_mol": 97.9}
{"bond": "N-H", "radicals_formed": "CC(=O)[N]c1cccc(C(=O)NCN(C)C)c1 + [H] (hydrogen atom)", "bond_dissociation_enthalpy_kcal_per_mol": 96.8}
{"bond": "C-H", "radicals_formed": "CC(=O)Nc1[c]ccc(C(=O)NCN(C)C)c1 + [H] (hydrogen atom)", "bond_dissociation_enthalpy_kcal_per_mol": 113.2}
{"bond": "C-H", "radicals_formed": "CC(=O)Nc1c[c]cc(C(=O)NCN(C)C)c1 + [H] (hydrogen atom)", "bond_dissociation_enthalpy_kcal_per_mol": 112.9}
{"bond": "C-H", "radicals_formed": "CC(=O)Nc1cc[c]c(C(=O)NCN(C)C)c1 + [H] (hydrogen atom)", "bond_dissociation_enthalpy_kcal_per_mol": 111.5}
{"bond": "N-H", "radicals_formed": "CC(=O)Nc1cccc(C(=O)[N]CN(C)C)c1 + [H] (hydrogen atom)", "bond_dissociation_enthalpy_kcal_per_mol": 106.5}
{"bond": "C-H", "radicals_formed": "CC(=O)Nc1cccc(C(=O)N[CH]N(C)C)c1 + [H] (hydrogen atom)", "bond_dissociation_enthalpy_kcal_per_mol": 92.0}
{"bond": "C-H", "radicals_formed": "[CH2]N(C)CNC(=O)c1cccc(NC(C)=O)c1 + [H] (hydrogen atom)", "bond_dissociation_enthalpy_kcal_per_mol": 93.5}
{"bond": "C-H", "radicals_formed": "CC(=O)Nc1[c]c(C(=O)NCN(C)C)ccc1 + [H] (hydrogen atom)", "bond_dissociation_enthalpy_kcal_per_mol": 109.8}

O=C(NCBr)NC[N+](=O)[O-]

{"bond": "C-N", "radicals_formed": "O=[C]NC[N+](=O)[O-] + [NH]CBr", "bond_dissociation_enthalpy_kcal_per_mol": 97.9}
{"bond": "C-N", "radicals_formed": "[NH]C(=O)NC[N+](=O)[O-] + [CH2]Br", "bond_dissociation_enthalpy_kcal_per_mol": 93.3}
{"bond": "C-Br", "radicals_formed": "[CH2]NC(=O)NC[N+](=O)[O-] + [Br] (bromine atom)", "bond_dissociation_enthalpy_kcal_per_mol": 65.4}
{"bond": "C-N", "radicals_formed": "O=[C]NCBr + [NH]C[N+](=O)[O-]", "bond_dissociation_enthalpy_kcal_per_mol": 96.2}
{"bond": "C-N", "radicals_formed": "[NH]C(=O)NCBr + [CH2][N+](=O)[O-]", "bond_dissociation_enthalpy_kcal_per_mol": 93.6}
{"bond": "N-H", "radicals_formed": "O=C([N]CBr)NC[N+](=O)[O-] + [H] (hydrogen atom)", "bond_dissociation_enthalpy_kcal_per_mol": 105.6}
{"bond": "C-H", "radicals_formed": "O=C(N[CH]Br)NC[N+](=O)[O-] + [H] (hydrogen atom)", "bond_dissociation_enthalpy_kcal_per_mol": 97.0}
{"bond": "N-H", "radicals_formed": "O=C([N]C[N+](=O)[O-])NCBr + [H] (hydrogen atom)", "bond_dissociation_enthalpy_kcal_per_mol": 108.3}
{"bond": "C-H", "radicals_formed": "O=C(N[CH][N+](=O)[O-])NCBr + [H] (hydrogen atom)", "bond_dissociation_enthalpy_kcal_per_mol": 88.4}
{"bond": "C-N", "radicals_formed": "[CH2]NC(=O)NCBr + O=[N+][O-]", "bond_dissociation_enthalpy_kcal_per_mol": 56.6}

CC#CC(=C=O)C[N+](=O)[O-]

{"bond": "C-C", "radicals_formed": "[CH3] (methyl radical) + [C]#CC(=C=O)C[N+](=O)[O-]", "bond_dissociation_enthalpy_kcal_per_mol": 116.1}
{"bond": "C-C", "radicals_formed": "[C]#CC + O=C=[C]C[N+](=O)[O-]", "bond_dissociation_enthalpy_kcal_per_mol": 126.4}
{"bond": "C-C", "radicals_formed": "CC#C[C]=C=O + [CH2][N+](=O)[O-]", "bond_dissociation_enthalpy_kcal_per_mol": 79.1}
{"bond": "C-H", "radicals_formed": "[CH2]C#CC(=C=O)C[N+](=O)[O-] + [H] (hydrogen atom)", "bond_dissociation_enthalpy_kcal_per_mol": 89.0}
{"bond": "C-H", "radicals_formed": "CC#CC(=C=O)[CH][N+](=O)[O-] + [H] (hydrogen atom)", "bond_dissociation_enthalpy_kcal_per_mol": 89.9}
{"bond": "C-N", "radicals_formed": "[CH2]C(=C=O)C#CC + O=[N+][O-]", "bond_dissociation_enthalpy_kcal_per_mol": 49.9}